# Conformers (computed, isolated molecules, atoms numbered as in the SMILES, hydrogens last, ±0.004 eV)

## C#CC/C=N/CN(C)C

conformer,shape,ΔE (eV)
1,C2-C3-C4-N5 -129°; C4-N5-C6-N7 -126°; N5-C6-N7-C8 62°,0.000
2,C2-C3-C4-N5 -128°; C4-N5-C6-N7 127°; N5-C6-N7-C8 64°,0.007
3,C2-C3-C4-N5 -125°; C4-N5-C6-N7 132°; N5-C6-N7-C8 64°,0.008
4,C2-C3-C4-N5 -131°; C4-N5-C6-N7 123°; N5-C6-N7-C8 -174°,0.059

## C#CC/C=N\CN(C)C

conformer,shape,ΔE (eV)
1,C2-C3-C4-N5 180°; C4-N5-C6-N7 -180°; N5-C6-N7-C8 -62°,0.000
2,C2-C3-C4-N5 106°; C4-N5-C6-N7 -175°; N5-C6-N7-C8 62°,0.038
3,C2-C3-C4-N5 -152°; C4-N5-C6-N7 -66°; N5-C6-N7-C8 173°,0.054
4,C2-C3-C4-N5 -90°; C4-N5-C6-N7 -78°; N5-C6-N7-C8 -63°,0.076

## C#CC/C=N/Cc1ccc(C#N)cc1

conformer,shape,ΔE (eV)
1,C2-C3-C4-N5 -129°; C4-N5-C6-C7 126°; N5-C6-C7-C8 -146°,0.000
2,C2-C3-C4-N5 128°; C4-N5-C6-C7 -124°; N5-C6-C7-C8 131°,0.001
3,C2-C3-C4-N5 -130°; C4-N5-C6-C7 -125°; N5-C6-C7-C8 134°,0.002
4,C2-C3-C4-N5 -131°; C4-N5-C6-C7 -124°; N5-C6-C7-C8 -51°,0.004
5,C2-C3-C4-N5 -126°; C4-N5-C6-C7 -118°; N5-C6-C7-C8 -127°,0.012

## C#CC/C=N\Cc1ccc(C#N)cc1

conformer,shape,ΔE (eV)
1,C2-C3-C4-N5 -177°; C4-N5-C6-C7 89°; N5-C6-C7-C8 -146°,0.000
2,C2-C3-C4-N5 180°; C4-N5-C6-C7 -85°; N5-C6-C7-C8 -39°,0.000
3,C2-C3-C4-N5 -83°; C4-N5-C6-C7 -91°; N5-C6-C7-C8 -37°,0.011
4,C2-C3-C4-N5 126°; C4-N5-C6-C7 -83°; N5-C6-C7-C8 -176°,0.018